# Calculated tautomeric equilibria (gas phase, 298.15 K, ±0.4 kcal/mol)

{"tautomer_a": "OC(O)=CC[SiH3]", "tautomer_b": "O=C(O)CC[SiH3]", "delta_h_a_to_b_kcal_per_mol": -25.0, "delta_g_a_to_b_kcal_per_mol": -24.8, "b_at_equilibrium": ">99"}
{"tautomer_a": "C=C1NC=C(OC)N1", "tautomer_b": "COc1cnc(C)[nH]1", "delta_h_a_to_b_kcal_per_mol": -26.6, "delta_g_a_to_b_kcal_per_mol": -27.1, "b_at_equilibrium": ">99"}
{"tautomer_a": "COc1c[nH]c(C)n1", "tautomer_b": "COc1cnc(C)[nH]1", "delta_h_a_to_b_kcal_per_mol": 2.3, "delta_g_a_to_b_kcal_per_mol": 2.9, "b_at_equilibrium": "<1"}
{"tautomer_a": "N#CC(N)(O)C=[N+]([O-])O", "tautomer_b": "N#CC(N)(O)C[N+](=O)[O-]", "delta_h_a_to_b_kcal_per_mol": -11.5, "delta_g_a_to_b_kcal_per_mol": -11.4, "b_at_equilibrium": ">99"}